## Effects of one substituent (calculated, isolated molecules, 298.15 K, ±0.03 eV)

### Bond dissociation enthalpy

| substituent | molecule | product | bond dissociation enthalpy (eV) |
| --- | --- | --- | --- |
| H | CC#CCC(=O)SC | [CH2]C#CC + CS[C]=O | 2.991 |
| amino | CC#CCC(=O)SCN | [CH2]C#CC + NCS[C]=O | 3.004 |
| hydroxymethyl | CC#CCC(=O)SCCO | [CH2]C#CC + O=[C]SCCO | 3.008 |
| 2-oxopropyl | CC#CCC(=O)SCCC(C)=O | [CH2]C#CC + CC(=O)CCS[C]=O | 3.031 |
| 2-thienyl | CC#CCC(=O)SCc1cccs1 | [CH2]C#CC + O=[C]SCc1cccs1 | 3.035 |
| difluoromethyl | CC#CCC(=O)SCC(F)F | [CH2]C#CC + O=[C]SCC(F)F | 3.055 |
| 4-chlorophenyl | CC#CCC(=O)SCc1ccc(Cl)cc1 | [CH2]C#CC + O=[C]SCc1ccc(Cl)cc1 | 3.080 |

### Deprotonation enthalpy

| substituent | molecule | product | deprotonation enthalpy (eV) |
| --- | --- | --- | --- |
| nitro | COC(=O)C1CCN([N+](=O)[O-])CC1 | COC(=O)[C-]1CCN([N+](=O)[O-])CC1 | 15.556 |
| methylsulfonyl | COC(=O)C1CCN(S(C)(=O)=O)CC1 | COC(=O)[C-]1CCN(S(C)(=O)=O)CC1 | 15.638 |
| formyl | COC(=O)C1CCN(C=O)CC1 | COC(=O)[C-]1CCN(C=O)CC1 | 15.679 |
| trifluoromethyl | COC(=O)C1CCN(C(F)(F)F)CC1 | COC(=O)[C-]1CCN(C(F)(F)F)CC1 | 15.746 |
| fluoro | COC(=O)C1CCN(F)CC1 | COC(=O)[C-]1CCN(F)CC1 | 15.753 |
| carboxy | COC(=O)C1CCN(C(=O)O)CC1 | COC(=O)[C-]1CCN(C(=O)O)CC1 | 15.767 |
| bromo | COC(=O)C1CCN(Br)CC1 | COC(=O)[C-]1CCN(Br)CC1 | 15.772 |
| methoxycarbonyl | COC(=O)C1CCN(C(=O)OC)CC1 | COC(=O)[C-]1CCN(C(=O)OC)CC1 | 15.812 |
| mercapto | COC(=O)C1CCN(S)CC1 | COC(=O)[C-]1CCN(S)CC1 | 15.854 |
| methylthio | COC(=O)C1CCN(SC)CC1 | COC(=O)[C-]1CCN(SC)CC1 | 15.895 |
| amino | COC(=O)C1CCN(N)CC1 | COC(=O)[C-]1CCN(N)CC1 | 15.960 |
| H | COC(=O)C1CCNCC1 | COC(=O)[C-]1CCNCC1 | 16.039 |